Conformers, computed (isolated molecules, atoms numbered as in the SMILES, hydrogens last, ±0.1 kcal/mol)

CC(=O)NNC(=O)N[C@@H]1CO1:

conformer: shape | ΔE (kcal/mol)
1: C1-C2-N4-N5 14°; C2-N4-N5-C6 -118°; N4-N5-C6-O7 -165°; N5-C6-N8-C9 -171°; C6-N8-C9-C10 176° | 0.00
2: C1-C2-N4-N5 -15°; C2-N4-N5-C6 118°; N4-N5-C6-O7 169°; N5-C6-N8-C9 -166°; C6-N8-C9-C10 177° | 0.02
3: C1-C2-N4-N5 -174°; C2-N4-N5-C6 137°; N4-N5-C6-O7 9°; N5-C6-N8-C9 2°; C6-N8-C9-C10 149° | 0.78

CC(=O)Nc1cc(Br)cc(C=O)c1:

1: C1-C2-N4-C5 -178°; C2-N4-C5-C6 -3°; C9-C10-C11-O12 180° | 0.00
2: C1-C2-N4-C5 -178°; C2-N4-C5-C6 179°; C9-C10-C11-O12 0° | 0.31
3: C1-C2-N4-C5 178°; C2-N4-C5-C6 2°; C9-C10-C11-O12 0° | 0.88
4: C1-C2-N4-C5 -179°; C2-N4-C5-C6 179°; C9-C10-C11-O12 -179° | 1.34
5: C1-C2-N4-C5 0°; C2-N4-C5-C6 179°; C9-C10-C11-O12 -179° | 4.03

CC(=O)N[C@@H]1C(=O)NC(=O)[C@@H]1CF:

1: C1-C2-N4-C5 172°; C2-N4-C5-C6 -170°; C9-C11-C12-F13 -58° | 0.00
2: C1-C2-N4-C5 172°; C2-N4-C5-C6 -169°; C9-C11-C12-F13 -58° | 0.14
3: C1-C2-N4-C5 -172°; C2-N4-C5-C6 47°; C9-C11-C12-F13 169° | 1.93
4: C1-C2-N4-C5 174°; C2-N4-C5-C6 -159°; C9-C11-C12-F13 169° | 3.50
5: C1-C2-N4-C5 172°; C2-N4-C5-C6 -159°; C9-C11-C12-F13 169° | 3.57

FC(F)(F)COc1cc[nH]n1:

1: F1-C2-C5-O6 60°; C2-C5-O6-C7 -180°; C5-O6-C7-C8 180° | 0.00
2: F1-C2-C5-O6 180°; C2-C5-O6-C7 -98°; C5-O6-C7-C8 176° | 0.88
3: F1-C2-C5-O6 -60°; C2-C5-O6-C7 -180°; C5-O6-C7-C8 0° | 3.63
4: F1-C2-C5-O6 -62°; C2-C5-O6-C7 98°; C5-O6-C7-C8 -18° | 3.93

OC/C=C/[C@@H]1C[C@H]1OC(F)(F)F:

1: H13-O1-C2-C3 -57°; O1-C2-C3-C4 121°; C3-C4-C5-C6 -16°; C6-C7-O8-C9 153°; C7-O8-C9-F10 56° | 0.00
2: H13-O1-C2-C3 -57°; O1-C2-C3-C4 121°; C3-C4-C5-C6 -17°; C6-C7-O8-C9 -84°; C7-O8-C9-F10 66° | 0.42
3: H13-O1-C2-C3 -58°; O1-C2-C3-C4 120°; C3-C4-C5-C6 98°; C6-C7-O8-C9 155°; C7-O8-C9-F10 -64° | 0.77
4: H13-O1-C2-C3 179°; O1-C2-C3-C4 -1°; C3-C4-C5-C6 -19°; C6-C7-O8-C9 155°; C7-O8-C9-F10 177° | 0.78
5: H13-O1-C2-C3 170°; O1-C2-C3-C4 125°; C3-C4-C5-C6 -14°; C6-C7-O8-C9 155°; C7-O8-C9-F10 177° | 1.08

OC/C=C\[C@@H]1C[C@@H]1OC(F)(F)F:

1: H13-O1-C2-C3 50°; O1-C2-C3-C4 -109°; C3-C4-C5-C6 -162°; C6-C7-O8-C9 -166°; C7-O8-C9-F10 58° | 0.00
2: H13-O1-C2-C3 -53°; O1-C2-C3-C4 122°; C3-C4-C5-C6 -147°; C6-C7-O8-C9 -166°; C7-O8-C9-F10 179° | 0.09
3: H13-O1-C2-C3 -57°; O1-C2-C3-C4 132°; C3-C4-C5-C6 -79°; C6-C7-O8-C9 86°; C7-O8-C9-F10 57° | 1.49
4: H13-O1-C2-C3 -57°; O1-C2-C3-C4 127°; C3-C4-C5-C6 132°; C6-C7-O8-C9 85°; C7-O8-C9-F10 56° | 1.66
5: H13-O1-C2-C3 -55°; O1-C2-C3-C4 130°; C3-C4-C5-C6 -68°; C6-C7-O8-C9 -170°; C7-O8-C9-F10 -63° | 1.70